**Computed conformers (isolated molecules, atoms numbered as in the SMILES, hydrogens last, machine-learned potential, ±0.4 kJ/mol)**

**CP(C)CC(=O)C(=O)CC(C)(C)C**

conformer: shape | relative energy (kJ/mol)
- 1: C1-P2-C4-C5 -78°; P2-C4-C5-O6 96°; C4-C5-C7-O8 -16°; C5-C7-C9-C10 -92°; C7-C9-C10-C11 -62° | 0.00
- 2: C1-P2-C4-C5 -59°; P2-C4-C5-O6 85°; C4-C5-C7-O8 -12°; C5-C7-C9-C10 -175°; C7-C9-C10-C11 60° | 0.13
- 3: C1-P2-C4-C5 -56°; P2-C4-C5-O6 -84°; C4-C5-C7-O8 -3°; C5-C7-C9-C10 99°; C7-C9-C10-C11 62° | 0.77
- 4: C1-P2-C4-C5 174°; P2-C4-C5-O6 -92°; C4-C5-C7-O8 12°; C5-C7-C9-C10 94°; C7-C9-C10-C11 -175° | 4.87

**CO[C@@H](O)n1nccc1NCc1[nH]nc(N(C)N)c1[Si](C)(C)C**

- 1: C1-O2-C3-O4 -56°; O2-C3-O4-H28 113°; O2-C3-N5-N6 -116°; C8-C9-N10-C11 10°; C9-N10-C11-C12 176°; hydrogen bond O4-H···N6 1.94 Å | 0.00
- 2: C1-O2-C3-O4 -56°; O2-C3-O4-H28 113°; O2-C3-N5-N6 -116°; C8-C9-N10-C11 10°; C9-N10-C11-C12 175°; hydrogen bond O4-H···N6 1.94 Å | 0.00
- 3: C1-O2-C3-O4 65°; O2-C3-O4-H28 100°; O2-C3-N5-N6 -115°; C8-C9-N10-C11 6°; C9-N10-C11-C12 -173°; hydrogen bond O4-H···N6 1.98 Å | 6.41
- 4: C1-O2-C3-O4 -56°; O2-C3-O4-H28 114°; O2-C3-N5-N6 -117°; C8-C9-N10-C11 9°; C9-N10-C11-C12 174°; hydrogen bond O4-H···N6 1.94 Å | 7.20
- 5: C1-O2-C3-O4 174°; O2-C3-O4-H28 -49°; O2-C3-N5-N6 120°; C8-C9-N10-C11 -18°; C9-N10-C11-C12 80° | 11.05

**C(=C/[C@@H]1[C@H]2CCCCC[C@@H]2[C@@H]2CCNC[C@@H]12)/c1ccncn1**

- 1: C1-C2-C3-C4 -143°; C2-C1-C17-C18 170°; C10 on C11 equatorial; C3 on C16 equatorial | 0.00
- 2: C1-C2-C3-C4 -125°; C2-C1-C17-C18 -39°; C10 on C11 equatorial; C3 on C16 equatorial | 3.92
- 3: C1-C2-C3-C4 -126°; C2-C1-C17-C18 42°; C10 on C11 equatorial; C3 on C16 equatorial | 4.39
- 4: C1-C2-C3-C4 76°; C2-C1-C17-C18 154°; C10 on C11 equatorial; C3 on C16 equatorial | 14.77
- 5: C1-C2-C3-C4 80°; C2-C1-C17-C18 144°; C10 on C11 equatorial; C3 on C16 equatorial | 15.18

**C=C[C@@H](N/C=C\CC)OC(F)(F)F**

- 1: C1-C2-C3-N4 19°; C2-C3-N4-C5 -171°; C3-N4-C5-C6 -150°; C5-C6-C7-C8 128°; C2-C3-O9-C10 109° | 0.00
- 2: C1-C2-C3-N4 -131°; C2-C3-N4-C5 59°; C3-N4-C5-C6 155°; C5-C6-C7-C8 126°; C2-C3-O9-C10 147° | 0.46
- 3: C1-C2-C3-N4 21°; C2-C3-N4-C5 65°; C3-N4-C5-C6 159°; C5-C6-C7-C8 124°; C2-C3-O9-C10 151° | 1.95
- 4: C1-C2-C3-N4 126°; C2-C3-N4-C5 -174°; C3-N4-C5-C6 -153°; C5-C6-C7-C8 123°; C2-C3-O9-C10 106° | 3.67
- 5: C1-C2-C3-N4 19°; C2-C3-N4-C5 -173°; C3-N4-C5-C6 62°; C5-C6-C7-C8 143°; C2-C3-O9-C10 104° | 8.65

**CCCOC(=O)OCC(N)=O**

- 1: C1-C2-C3-O4 64°; C2-C3-O4-C5 179°; C3-O4-C5-O6 0°; O4-C5-O7-C8 180°; C5-O7-C8-C9 177° | 0.00
- 2: C1-C2-C3-O4 178°; C2-C3-O4-C5 83°; C3-O4-C5-O6 2°; O4-C5-O7-C8 -179°; C5-O7-C8-C9 -176° | 0.00
- 3: C1-C2-C3-O4 -60°; C2-C3-O4-C5 -82°; C3-O4-C5-O6 -2°; O4-C5-O7-C8 -179°; C5-O7-C8-C9 -177° | 0.27
- 4: C1-C2-C3-O4 -180°; C2-C3-O4-C5 178°; C3-O4-C5-O6 0°; O4-C5-O7-C8 180°; C5-O7-C8-C9 177° | 0.49
- 5: C1-C2-C3-O4 59°; C2-C3-O4-C5 81°; C3-O4-C5-O6 3°; O4-C5-O7-C8 -176°; C5-O7-C8-C9 94° | 2.38

**C#CC/C=C/C=C\c1ccc(C(F)(F)F)cc1**

- 1: C2-C3-C4-C5 3°; C4-C5-C6-C7 175°; C6-C7-C8-C9 142°; C10-C11-C12-F13 14° | 0.00
- 2: C2-C3-C4-C5 122°; C4-C5-C6-C7 175°; C6-C7-C8-C9 -42°; C10-C11-C12-F13 35° | 3.81
- 3: C2-C3-C4-C5 125°; C4-C5-C6-C7 177°; C6-C7-C8-C9 140°; C10-C11-C12-F13 18° | 3.86
- 4: C2-C3-C4-C5 -124°; C4-C5-C6-C7 176°; C6-C7-C8-C9 -41°; C10-C11-C12-F13 -165° | 4.13
- 5: C2-C3-C4-C5 0°; C4-C5-C6-C7 45°; C6-C7-C8-C9 43°; C10-C11-C12-F13 157° | 15.76